Electron affinities of radicals, calculated (gas phase, 298.15 K, ±0.5 kcal/mol)

radical: anion, electron affinity (kcal/mol)
- [CH2]S(=O)(=O)N1C=CC=CC1: [CH2-]S(=O)(=O)N1C=CC=CC1, 57.4
- [O]C(C=CC(=O)CF)C(F)F: O=C(C=CC([O-])C(F)F)CF, 72.3
- O=C([CH]F)C=CC(O)C(F)F: O=C(C=CC(O)C(F)F)[CH-]F, 62.8
- COC1CC[N]C1: COC1CC[N-]C1, 18.2
- FC(F)(F)C1=Cc2cccc(C(F)(F)F)c2[N]1: FC(F)(F)c1cc2cccc(C(F)(F)F)c2[n-]1, 79.5
- FC1=CC=C(Cc2ccccc2)[N]1: Fc1ccc(Cc2ccccc2)[n-]1, 52.8
- CCC([N]C(=O)c1ccccc1)C1CC1: CCC([N-]C(=O)c1ccccc1)C1CC1, 68.4
- CSC1[CH]C(=O)N(c2ccccc2)C1: CSC1[CH-]C(=O)N(c2ccccc2)C1, 51.2